Calculated conformers (gas phase, atoms numbered as in the SMILES, hydrogens last, machine-learned potential, ±0.1 kcal/mol)

COc1nnsc1/N=N/[C@@H]1NCC[C@H]2CCC[C@H]21:

conformer	shape	ΔE (kcal/mol)
1	C1-O2-C3-N4 0°; S6-C7-N8-N9 0°; N8-N9-C10-N11 -130°; N9 on C10 axial; C15 on C14 equatorial; C17 on C18 axial	0.00
2	C1-O2-C3-N4 0°; S6-C7-N8-N9 1°; N8-N9-C10-N11 -138°; N9 on C10 axial; C15 on C14 equatorial; C17 on C18 axial	2.75
3	C1-O2-C3-N4 1°; S6-C7-N8-N9 0°; N8-N9-C10-N11 125°; N9 on C10 axial; C15 on C14 equatorial; C17 on C18 axial	4.42

O=C(CCO)c1nsc(N[C@@H](Cl)Oc2ccc3cccnc3c2)n1:

conformer	shape	ΔE (kcal/mol)
1	O1-C2-C3-C4 5°; C2-C3-C4-O5 -64°; C3-C4-O5-H29 67°; O1-C2-C6-N7 -177°; S8-C9-N10-C11 16°; hydrogen bond O5-H···O1 2.17 Å	0.00
2	O1-C2-C3-C4 -3°; C2-C3-C4-O5 64°; C3-C4-O5-H29 -67°; O1-C2-C6-N7 -5°; S8-C9-N10-C11 -165°; hydrogen bond O5-H···O1 2.19 Å	0.53
3	O1-C2-C3-C4 -4°; C2-C3-C4-O5 64°; C3-C4-O5-H29 -67°; O1-C2-C6-N7 17°; S8-C9-N10-C11 171°; hydrogen bond O5-H···O1 2.20 Å	1.08
4	O1-C2-C3-C4 0°; C2-C3-C4-O5 -179°; C3-C4-O5-H29 180°; O1-C2-C6-N7 6°; S8-C9-N10-C11 14°	3.43
5	O1-C2-C3-C4 -104°; C2-C3-C4-O5 -93°; C3-C4-O5-H29 46°; O1-C2-C6-N7 168°; S8-C9-N10-C11 14°; hydrogen bond O5-H···N7 1.98 Å	3.73

CN(C)[C@@H]1CC[C@@]2(Sc3cnon3)SCN[C@@H]2C1:

conformer	shape	ΔE (kcal/mol)
1	C1-N2-C4-C5 -162°; C6-C7-S8-C9 73°; C7-S8-C9-C10 87°; N2 on C4 equatorial; S8 on C7 axial; S14 on C7 equatorial; N16 on C17 equatorial	0.00
2	C1-N2-C4-C5 53°; C6-C7-S8-C9 73°; C7-S8-C9-C10 90°; N2 on C4 equatorial; S8 on C7 axial; S14 on C7 equatorial; N16 on C17 equatorial	0.07
3	C1-N2-C4-C5 -56°; C6-C7-S8-C9 77°; C7-S8-C9-C10 97°; N2 on C4 equatorial; S8 on C7 axial; S14 on C7 equatorial; N16 on C17 equatorial	0.43